**Vibrations (calculated, gas phase, harmonic)**

O=C(C[SiH3])NCCCO, C5H13NO2Si

Harmonic vibrations (cm^-1): 20, 46, 100, 123, 164, 174, 186, 255, 321, 382, 443, 448, 519, 542, 560, 632, 652, 698, 797, 821, 841, 867, 910, 940, 964, 968, 995, 1029, 1085, 1113, 1126, 1146, 1183, 1223, 1255, 1306, 1330, 1387, 1396, 1420, 1457, 1458, 1477, 1492, 1513, 1563, 1714, 2248, 2261, 2284, 3003, 3028, 3058, 3071, 3083, 3092, 3125, 3129, 3653, 3694
Zero-point energy: 477.1 kJ/mol
Entropy at 298.15 K (vibrations below 60 cm^-1 counted as 60): 434.3 J/(mol K)
Rotational constants (GHz): 2.030, 0.797, 0.735

O=C(C[SiH3])NCc1ccc([N+](=O)[O-])cc1, C9H12N2O3Si

Harmonic vibrations (cm^-1): 12, 23, 26, 52, 70, 84, 117, 156, 184, 228, 272, 307, 351, 401, 418, 436, 443, 514, 525, 536, 560, 637, 640, 656, 701, 715, 768, 810, 819, 850, 857, 872, 888, 894, 939, 963, 968, 985, 1011, 1031, 1037, 1064, 1123, 1133, 1137, 1181, 1198, 1236, 1263, 1299, 1338, 1349, 1386, 1391, 1451, 1458, 1480, 1534, 1546, 1586, 1650, 1655, 1733, 2250, 2261, 2283, 3059, 3073, 3125, 3131, 3182, 3194, 3234, 3236, 3647
Zero-point energy: 530.1 kJ/mol
Entropy at 298.15 K (vibrations below 60 cm^-1 counted as 60): 524.3 J/(mol K)
Rotational constants (GHz): 0.965, 0.250, 0.221

O=C(Cc1ccc(Cl)cc1)NCB(O)O, C9H11BClNO3

Harmonic vibrations (cm^-1): 12, 22, 46, 59, 86, 143, 168, 210, 244, 255, 288, 334, 355, 386, 416, 427, 440, 465, 502, 564, 625, 637, 643, 704, 712, 762, 791, 825, 838, 844, 854, 883, 934, 965, 977, 989, 1037, 1038, 1078, 1120, 1122, 1150, 1178, 1199, 1224, 1273, 1292, 1304, 1308, 1329, 1361, 1424, 1441, 1460, 1467, 1484, 1531, 1571, 1621, 1646, 1705, 3027, 3058, 3112, 3122, 3175, 3198, 3212, 3214, 3589, 3662, 3848
Zero-point energy: 526.3 kJ/mol
Entropy at 298.15 K (vibrations below 60 cm^-1 counted as 60): 508.0 J/(mol K)
Rotational constants (GHz): 0.957, 0.229, 0.210

O=C(Cc1ccc(Cl)cc1)NC[C@H]1CO1, C11H12ClNO2

Harmonic vibrations (cm^-1): 17, 35, 38, 62, 80, 118, 152, 224, 266, 284, 318, 347, 370, 392, 415, 426, 506, 526, 605, 638, 642, 666, 713, 772, 784, 825, 844, 847, 869, 892, 946, 964, 968, 987, 1010, 1036, 1066, 1107, 1120, 1121, 1133, 1165, 1174, 1183, 1198, 1222, 1264, 1290, 1299, 1305, 1322, 1344, 1397, 1439, 1442, 1488, 1492, 1529, 1536, 1558, 1620, 1645, 1751, 3055, 3067, 3120, 3124, 3130, 3140, 3177, 3190, 3213, 3214, 3216, 3619
Zero-point energy: 562.6 kJ/mol
Entropy at 298.15 K (vibrations below 60 cm^-1 counted as 60): 500.1 J/(mol K)
Rotational constants (GHz): 0.866, 0.320, 0.270